Calculated enthalpies of homolysis of CCOC(=O)CCO (gas phase, 298.15 K, ±1.9 kJ/mol):

| bond | radicals formed | enthalpy of homolysis (kJ/mol) |
| --- | --- | --- |
| O-H | CCOC(=O)CC[O] + [H] | 451 |
| C-H | [CH2]COC(=O)CCO + [H] | 431 |
| C-O | CC[O] + O=[C]CCO | 425 |
| C-H | CCOC(=O)C[CH]O + [H] | 412 |
| C-H | C[CH]OC(=O)CCO + [H] | 410 |
| C-O | [CH2]CC(=O)OCC + [OH] | 404 |
| C-H | CCOC(=O)[CH]CO + [H] | 403 |
| C-C | CCO[C]=O + [CH2]CO | 401 |
| C-O | [CH2]C + [O]C(=O)CCO | 382 |
| C-C | [CH3] + [CH2]OC(=O)CCO | 379 |
| C-C | [CH2]C(=O)OCC + [CH2]O | 358 |